# Bond dissociation enthalpy by substituent, calculated (gas phase, 298.15 K, from a machine-learned potential, ±0.02 eV)

substituent	molecule	product	bond dissociation enthalpy (eV)
aminomethyl	COC(=O)c1ccnc(CN)c1	COC(=O)c1[c]cnc(CN)c1 + [H]	4.975
trifluoromethyl	COC(=O)c1ccnc(C(F)(F)F)c1	COC(=O)c1[c]cnc(C(F)(F)F)c1 + [H]	4.994
hydroxymethyl	COC(=O)c1ccnc(CO)c1	COC(=O)c1[c]cnc(CO)c1 + [H]	4.996
methylsulfonyl	COC(=O)c1ccnc(S(C)(=O)=O)c1	COC(=O)c1[c]cnc(S(C)(=O)=O)c1 + [H]	5.013
hydroxy	COC(=O)c1ccnc(O)c1	COC(=O)c1[c]cnc(O)c1 + [H]	5.028